**Computed conformers (isolated molecules, atoms numbered as in the SMILES, hydrogens last, machine-learned potential, ±0.1 kcal/mol)**

COC(=O)c1nnccc1[C@H](C(C)=O)c1nnsc1C:

| conformer | shape | energy above the lowest (kcal/mol) |
| --- | --- | --- |
| 1 | C1-O2-C3-O4 -1°; O2-C3-C5-N6 -31°; C9-C10-C11-C12 132°; C10-C11-C12-C13 157°; C10-C11-C15-N16 -119° | 0.00 |
| 2 | C1-O2-C3-O4 0°; O2-C3-C5-N6 -35°; C9-C10-C11-C12 136°; C10-C11-C12-C13 156°; C10-C11-C15-N16 -119° | 0.17 |
| 3 | C1-O2-C3-O4 3°; O2-C3-C5-N6 25°; C9-C10-C11-C12 55°; C10-C11-C12-C13 -175°; C10-C11-C15-N16 75° | 1.67 |
| 4 | C1-O2-C3-O4 4°; O2-C3-C5-N6 -38°; C9-C10-C11-C12 -113°; C10-C11-C12-C13 29°; C10-C11-C15-N16 22° | 1.85 |

CO[C@H]1C[C@H](O)CCC1=O:

| conformer | shape | energy above the lowest (kcal/mol) |
| --- | --- | --- |
| 1 | C1-O2-C3-C4 164°; C4-C5-O6-H18 175° | 0.00 |
| 2 | C1-O2-C3-C4 172°; C4-C5-O6-H18 63° | 0.14 |
| 3 | C1-O2-C3-C4 171°; C4-C5-O6-H18 176° | 0.22 |
| 4 | C1-O2-C3-C4 79°; C4-C5-O6-H18 178° | 1.82 |
| 5 | C1-O2-C3-C4 -56°; C4-C5-O6-H18 175° | 2.27 |

O=S(=O)(Nc1cnon1)c1cc(OC(F)(F)F)cs1:

| conformer | shape | energy above the lowest (kcal/mol) |
| --- | --- | --- |
| 1 | O1-S2-N4-C5 179°; S2-N4-C5-C6 50°; O1-S2-C10-C11 -23°; C11-C12-O13-C14 179°; C12-O13-C14-F15 -61° | 0.00 |
| 2 | O1-S2-N4-C5 -177°; S2-N4-C5-C6 -51°; O1-S2-C10-C11 -159°; C11-C12-O13-C14 -177°; C12-O13-C14-F15 -62° | 0.05 |
| 3 | O1-S2-N4-C5 -49°; S2-N4-C5-C6 50°; O1-S2-C10-C11 -158°; C11-C12-O13-C14 -21°; C12-O13-C14-F15 -53° | 0.47 |
| 4 | O1-S2-N4-C5 -51°; S2-N4-C5-C6 52°; O1-S2-C10-C11 24°; C11-C12-O13-C14 -5°; C12-O13-C14-F15 -59° | 0.52 |